## Enthalpies of isomers, computed (gas phase, 298.15 K)

### C9H12N2 (±0.5 kcal/mol)

isomer: relative enthalpy (kcal/mol)
c1cc2c(cn1)NCCCC2: 0.0
CN1CCc2ncccc2C1: 4.6

### C5H11N2OP (±0.19 kcal/mol)

CP(C)C/N=C/C(N)=O: 0.0
CP(C)C/N=C\C(N)=O: 6.6

### C10H8FNO2 (±0.2 kcal/mol)

C=C(F)/C=C/c1ccc([N+](=O)[O-])cc1: 0.0
C=C(F)/C=C\c1ccc([N+](=O)[O-])cc1: 4.9

### C11H21NO4 (±0.3 kcal/mol)

CO[C@H]1CCC[C@H](N(C)C)C[C@H](C(=O)O)O1: 0.0
CO[C@H]1CCC[C@@H](N(C)C)C[C@H](C(=O)O)O1: 0.1
CO[C@H]1CCC[C@@H](N(C)C)C[C@@H](C(=O)O)O1: 0.9
CO[C@H]1CCC[C@H](N(C)C)C[C@@H](C(=O)O)O1: 1.3

### C10H13NO (±0.2 kcal/mol)

C#CCC/C(=N\CC#CC)OC: 0.0
C#CCC/C(=N/CC#CC)OC: 4.6

### C5H11NOS (±0.18 kcal/mol)

C=CC[C@H](N)[S@](C)=O: 0.0
C=CC[C@H](N)[S@@](C)=O: 0.7